## Calculated reaction enthalpies from bond strengths (isolated molecules, 298.15 K, bond dissociation enthalpies in kcal/mol, ±0.5 kcal/mol)

NN1CCC(Br)CC1=O + hydrogen sulfide (S) → NN1CCC(S)CC1=O + hydrogen bromide (Br): ΔH 0.4 kcal/mol
  broken: C-Br in NN1CCC(Br)CC1=O 70.7, S-H in hydrogen sulfide (S) 90.9
  formed: C-S in NN1CCC(S)CC1=O 74.0, Br-H in hydrogen bromide (Br) 87.2